# Computed geometry and vibrations (isolated molecules, Å, at the energy minimum)

## C[S@](=O)CC(=O)/N=C\C(C)(C)C, C8H15NO2S

Harmonic vibrations (cm^-1): 38, 61, 84, 95, 110, 142, 189, 215, 232, 253, 274, 285, 303, 327, 350, 357, 363, 393, 424, 464, 534, 640, 689, 705, 729, 779, 826, 894, 918, 952, 956, 963, 965, 975, 977, 1058, 1069, 1099, 1178, 1224, 1244, 1247, 1248, 1314, 1336, 1398, 1404, 1408, 1421, 1444, 1455, 1475, 1487, 1496, 1502, 1515, 1517, 1536, 1738, 1763, 3028, 3030, 3039, 3043, 3053, 3076, 3104, 3108, 3112, 3117, 3120, 3128, 3138, 3150, 3159
Zero-point energy: 6.102 eV
Entropy at 298.15 K (vibrations below 60 cm^-1 counted as 60): 496.0 J/(mol K)
Rotational constants (GHz): 1.322, 0.565, 0.461

27
C[S@](=O)CC(=O)/N=C\C(C)(C)C C8H15NO2S
C -0.198 -4.038 0.758
S 0.189 -2.546 -0.164
O 1.017 -1.704 0.738
C -1.489 -1.878 -0.096
C -1.655 -0.516 -0.756
O -2.711 0.069 -0.679
N -0.615 -0.130 -1.575
C 0.269 0.761 -1.396
C 0.545 1.671 -0.226
C -0.298 1.383 1.008
C 2.031 1.508 0.113
C 0.285 3.098 -0.724
H -0.599 -3.758 1.730
H -0.908 -4.642 0.195
H 0.736 -4.579 0.880
H -1.779 -1.789 0.951
H -2.158 -2.581 -0.596
H 0.955 0.909 -2.232
H -1.357 1.557 0.826
H -0.147 0.359 1.347
H 0.022 2.048 1.812
H 2.658 1.712 -0.756
H 2.234 0.497 0.465
H 2.303 2.216 0.897
H -0.766 3.238 -0.972
H 0.554 3.808 0.058
H 0.885 3.326 -1.607

## CC(=O)/C=C(/CC(C)=O)C1CC1, C10H14O2

Harmonic vibrations (cm^-1): 32, 37, 57, 75, 103, 124, 162, 172, 209, 254, 274, 308, 329, 409, 482, 513, 523, 586, 640, 698, 745, 783, 806, 845, 849, 867, 903, 939, 947, 988, 1020, 1027, 1042, 1053, 1082, 1092, 1156, 1192, 1201, 1211, 1226, 1254, 1264, 1315, 1358, 1391, 1396, 1454, 1465, 1467, 1475, 1480, 1483, 1484, 1518, 1653, 1742, 1771, 3041, 3044, 3048, 3110, 3110, 3113, 3148, 3151, 3157, 3166, 3167, 3234, 3238, 3252
Zero-point energy: 5.946 eV
Entropy at 298.15 K (vibrations below 60 cm^-1 counted as 60): 484.1 J/(mol K)
Rotational constants (GHz): 1.327, 0.610, 0.474

26
CC(=O)/C=C(/CC(C)=O)C1CC1 C10H14O2
C -0.034 3.760 -0.288
C 0.590 2.388 -0.378
O 1.611 2.207 -1.017
C -0.134 1.329 0.361
C 0.168 0.015 0.427
C -0.737 -0.893 1.215
C -1.666 -1.756 0.364
C -2.249 -1.135 -0.875
O -1.932 -2.887 0.705
C 1.327 -0.594 -0.251
C 2.284 -1.460 0.548
C 1.413 -2.087 -0.488
H 0.556 4.469 -0.859
H -1.055 3.733 -0.669
H -0.088 4.076 0.755
H -1.008 1.671 0.905
H -1.384 -0.289 1.855
H -0.179 -1.571 1.860
H -3.005 -1.792 -1.291
H -1.453 -0.973 -1.603
H -2.673 -0.156 -0.649
H 1.799 0.037 -0.985
H 2.044 -1.649 1.583
H 3.333 -1.328 0.338
H 0.610 -2.721 -0.144
H 1.865 -2.395 -1.418

## O=C1N[C@H](B(O)O)[C@H]1CF, C4H7BFNO3

Harmonic vibrations (cm^-1): 56, 72, 106, 123, 169, 216, 236, 354, 440, 461, 529, 558, 570, 659, 668, 730, 747, 806, 887, 921, 983, 1034, 1038, 1050, 1060, 1132, 1170, 1202, 1228, 1270, 1309, 1341, 1369, 1412, 1422, 1467, 1511, 1861, 3064, 3084, 3090, 3123, 3598, 3817, 3857
Zero-point energy: 3.459 eV
Entropy at 298.15 K (vibrations below 60 cm^-1 counted as 60): 413.4 J/(mol K)
Rotational constants (GHz): 1.984, 0.951, 0.721

17
O=C1N[C@H](B(O)O)[C@H]1CF C4H7BFNO3
O -1.948 1.117 1.873
C -1.051 0.778 1.154
N 0.191 1.316 0.884
C 0.653 0.156 0.076
B 1.109 0.525 -1.388
O 0.884 1.764 -1.900
O 1.685 -0.436 -2.154
C -0.799 -0.407 0.206
C -0.955 -1.762 0.837
F -0.198 -1.825 1.998
H 0.731 1.894 1.509
H 1.353 -0.480 0.617
H 0.460 2.331 -1.249
H 1.882 -0.125 -3.040
H -1.396 -0.355 -0.706
H -0.606 -2.552 0.173
H -1.995 -1.937 1.110

## C=C(C)COCOCCOC, C8H16O3

Harmonic vibrations (cm^-1): 14, 33, 61, 78, 118, 131, 178, 190, 215, 245, 270, 289, 346, 393, 419, 469, 509, 551, 649, 724, 857, 863, 863, 925, 971, 991, 1009, 1030, 1055, 1061, 1087, 1104, 1139, 1167, 1176, 1194, 1213, 1241, 1266, 1291, 1320, 1333, 1354, 1403, 1407, 1420, 1439, 1443, 1459, 1481, 1484, 1485, 1500, 1503, 1508, 1511, 1518, 1524, 1710, 2971, 2975, 2992, 3006, 3018, 3034, 3049, 3055, 3077, 3088, 3102, 3112, 3133, 3134, 3142, 3231
Zero-point energy: 6.466 eV
Entropy at 298.15 K (vibrations below 60 cm^-1 counted as 60): 477.4 J/(mol K)
Rotational constants (GHz): 1.312, 0.795, 0.550

27
C=C(C)COCOCCOC C8H16O3
C -0.524 -0.278 2.640
C -1.387 -0.311 1.623
C -2.544 -1.260 1.560
C -1.252 0.656 0.487
O -1.266 -0.074 -0.738
C -1.197 0.768 -1.852
O -0.008 1.490 -1.947
C 1.113 0.745 -2.387
C 1.723 -0.167 -1.347
O 2.171 0.608 -0.260
C 2.762 -0.200 0.732
H -0.633 -0.938 3.490
H 0.303 0.418 2.647
H -2.569 -1.908 2.433
H -3.486 -0.710 1.505
H -2.482 -1.872 0.661
H -0.328 1.228 0.572
H -2.101 1.354 0.485
H -1.329 0.116 -2.720
H -1.989 1.520 -1.808
H 1.853 1.485 -2.688
H 0.841 0.144 -3.262
H 1.000 -0.914 -1.009
H 2.569 -0.692 -1.814
H 2.046 -0.928 1.124
H 3.084 0.457 1.536
H 3.631 -0.736 0.338

## C/C=C\O[Si](C)(C)C, C6H14OSi

Harmonic vibrations (cm^-1): 8, 58, 94, 116, 132, 153, 158, 181, 192, 196, 246, 278, 320, 437, 563, 645, 673, 694, 703, 746, 766, 776, 816, 867, 872, 901, 933, 947, 1062, 1096, 1161, 1289, 1292, 1293, 1298, 1401, 1448, 1455, 1459, 1459, 1467, 1470, 1477, 1499, 1500, 1722, 3029, 3030, 3035, 3037, 3093, 3110, 3112, 3117, 3117, 3119, 3125, 3137, 3141, 3190
Zero-point energy: 5.065 eV
Entropy at 298.15 K (vibrations below 60 cm^-1 counted as 60): 459.4 J/(mol K)
Rotational constants (GHz): 2.673, 0.900, 0.857

22
C/C=C\O[Si](C)(C)C C6H14OSi
C -0.768 3.333 0.490
C -0.884 2.509 -0.751
C -0.561 1.219 -0.835
O -0.086 0.510 0.227
Si 0.335 -1.094 0.153
C 0.913 -1.510 1.863
C 1.693 -1.318 -1.100
C -1.151 -2.103 -0.331
H -0.092 4.175 0.339
H -1.735 3.746 0.779
H -0.390 2.734 1.314
H -1.253 2.973 -1.655
H -0.669 0.676 -1.768
H 1.767 -0.895 2.147
H 0.120 -1.345 2.593
H 1.215 -2.557 1.927
H 1.367 -1.023 -2.099
H 2.008 -2.361 -1.152
H 2.564 -0.715 -0.842
H -1.524 -1.818 -1.316
H -0.904 -3.166 -0.368
H -1.962 -1.971 0.384

## COC(=O)CSCCO, C5H10O3S

Harmonic vibrations (cm^-1): 37, 82, 94, 137, 165, 184, 218, 245, 298, 319, 428, 462, 611, 663, 686, 733, 810, 831, 882, 930, 960, 1032, 1057, 1110, 1171, 1186, 1204, 1221, 1253, 1257, 1329, 1345, 1410, 1442, 1458, 1462, 1484, 1498, 1501, 1507, 1768, 3025, 3046, 3071, 3078, 3092, 3107, 3156, 3164, 3189, 3673
Zero-point energy: 4.220 eV
Entropy at 298.15 K (vibrations below 60 cm^-1 counted as 60): 423.3 J/(mol K)
Rotational constants (GHz): 2.268, 0.879, 0.701

19
COC(=O)CSCCO C5H10O3S
C -1.989 1.602 2.232
O -0.945 1.863 1.282
C -0.787 0.919 0.356
O -1.492 -0.063 0.285
C 0.381 1.214 -0.542
S 1.859 0.350 0.072
C 2.003 -1.047 -1.068
C 0.925 -2.116 -0.991
O -0.281 -1.722 -1.605
H -1.978 2.446 2.912
H -2.947 1.526 1.725
H -1.787 0.675 2.760
H 0.594 2.279 -0.537
H 0.166 0.871 -1.550
H 2.969 -1.481 -0.802
H 2.075 -0.668 -2.087
H 1.283 -2.991 -1.537
H 0.767 -2.410 0.050
H -0.816 -1.247 -0.954